Calculated conformers (gas phase, atoms numbered as in the SMILES, hydrogens last, machine-learned potential, ±0.1 kcal/mol)

C=C(C)/C=N/OC(=O)COC(C)=O

conformer: shape, relative energy (kcal/mol)
1: C1-C2-C4-N5 -180°; C4-N5-O6-C7 178°; N5-O6-C7-O8 178°; O6-C7-C9-O10 180°; C7-C9-O10-C11 76°, 0.00
2: C1-C2-C4-N5 180°; C4-N5-O6-C7 -175°; N5-O6-C7-O8 2°; O6-C7-C9-O10 -173°; C7-C9-O10-C11 72°, 0.55
3: C1-C2-C4-N5 180°; C4-N5-O6-C7 -178°; N5-O6-C7-O8 -2°; O6-C7-C9-O10 -12°; C7-C9-O10-C11 -72°, 1.60
4: C1-C2-C4-N5 179°; C4-N5-O6-C7 170°; N5-O6-C7-O8 0°; O6-C7-C9-O10 8°; C7-C9-O10-C11 73°, 1.63
5: C1-C2-C4-N5 179°; C4-N5-O6-C7 177°; N5-O6-C7-O8 -3°; O6-C7-C9-O10 174°; C7-C9-O10-C11 179°, 2.49

CC(=O)O/N=C/N(C)C

1: C1-C2-O4-N5 1°; C2-O4-N5-C6 -178°; N5-C6-N7-C8 7°, 0.00
2: C1-C2-O4-N5 -176°; C2-O4-N5-C6 -175°; N5-C6-N7-C8 7°, 0.06

CC(=O)O/N=C\N(C)C

1: C1-C2-O4-N5 1°; C2-O4-N5-C6 -177°; N5-C6-N7-C8 12°, 0.00
2: C1-C2-O4-N5 177°; C2-O4-N5-C6 175°; N5-C6-N7-C8 -165°, 1.55
3: C1-C2-O4-N5 178°; C2-O4-N5-C6 173°; N5-C6-N7-C8 -15°, 1.56

CC(C)(CCc1ccccc1)c1ccccc1

1: C1-C2-C4-C5 -180°; C2-C4-C5-C6 172°; C4-C5-C6-C7 91°; C1-C2-C12-C13 -120°, 0.00
2: C1-C2-C4-C5 -179°; C2-C4-C5-C6 176°; C4-C5-C6-C7 86°; C1-C2-C12-C13 62°, 0.02
3: C1-C2-C4-C5 -177°; C2-C4-C5-C6 178°; C4-C5-C6-C7 97°; C1-C2-C12-C13 57°, 0.08
4: C1-C2-C4-C5 -167°; C2-C4-C5-C6 -67°; C4-C5-C6-C7 -64°; C1-C2-C12-C13 -123°, 0.74
5: C1-C2-C4-C5 -67°; C2-C4-C5-C6 -84°; C4-C5-C6-C7 -66°; C1-C2-C12-C13 179°, 0.78

OCBC1CC1

1: H7-O1-C2-B3 180°; O1-C2-B3-C4 0°; C2-B3-C4-C5 150°, 0.00
2: H7-O1-C2-B3 -42°; O1-C2-B3-C4 2°; C2-B3-C4-C5 143°, 0.96
3: H7-O1-C2-B3 0°; O1-C2-B3-C4 179°; C2-B3-C4-C5 146°, 1.19
4: H7-O1-C2-B3 180°; O1-C2-B3-C4 179°; C2-B3-C4-C5 147°, 1.25
5: H7-O1-C2-B3 -18°; O1-C2-B3-C4 -163°; C2-B3-C4-C5 -13°, 2.22

NN(N)C(=O)O

1: H7-N1-N2-N3 -38°; N1-N2-N3-H9 125°; N1-N2-C4-O5 -158°; N2-C4-O6-H11 -8°, 0.00
2: H7-N1-N2-N3 -111°; N1-N2-N3-H9 -119°; N1-N2-C4-O5 -168°; N2-C4-O6-H11 178°, 4.27